Conformers (computed, gas phase, atoms numbered as in the SMILES, hydrogens last, machine-learned potential, ±0.1 kcal/mol)

**CCc1ccc2nc(S)[nH]c2c1**

conformer	shape	energy above the lowest (kcal/mol)
1	C1-C2-C3-C4 88°; N7-C8-S9-H20 2°	0.00
2	C1-C2-C3-C4 -83°; N7-C8-S9-H20 -154°	1.37
3	C1-C2-C3-C4 88°; N7-C8-S9-H20 -178°	1.51

**CCc1ccc2nc(SC)[nH]c2c1**

conformer	shape	energy above the lowest (kcal/mol)
1	C1-C2-C3-C4 88°; N7-C8-S9-C10 0°	0.00
2	C1-C2-C3-C4 175°; N7-C8-S9-C10 0°	0.66
3	C1-C2-C3-C4 23°; N7-C8-S9-C10 0°	1.10